## Acidities (computed, isolated molecules, 298.15 K, from a machine-learned potential, ±2 kJ/mol)

### C#CCNS(=O)(=O)CC(=O)O

| ion formed | atom | deprotonation enthalpy (kJ/mol) |
| --- | --- | --- |
| C#CCNS(=O)(=O)CC(=O)[O-] | O | 1351.8 |
| C#CC[N-]S(=O)(=O)CC(=O)O | N | 1373.6 |
| C#CCNS(=O)(=O)[CH-]C(=O)O | C | 1403.2 |
| [C-]#CCNS(=O)(=O)CC(=O)O | C | 1507.1 |

### O=C(O)c1ccnc(C(=O)O)c1

| ion formed | atom | deprotonation enthalpy (kJ/mol) |
| --- | --- | --- |
| O=C([O-])c1ccnc(C(=O)O)c1 | O | 1363.5 |
| O=C(O)c1ccnc(C(=O)[O-])c1 | O | 1421.1 |